## Computed reaction enthalpies from bond strengths (isolated molecules, 298.15 K, bond dissociation enthalpies in kcal/mol, ±0.5 kcal/mol)

NC(=O)c1cc(F)on1 + CCl -> CC(N)=O + Fc1cc(Cl)no1; broken C-C in NC(=O)c1cc(F)on1 105.6, C-Cl in CCl 83.6; formed C-C in CC(N)=O 87.7, C-Cl in Fc1cc(Cl)no1 97.4; ΔH 189.2 - 185.1 = 4.1 kcal/mol